Vibrations, calculated (isolated molecules, harmonic)

c1cc2ccc(C3CC3)cc2o1, C11H10O

Vibrational wavenumbers, cm⁻¹: 53, 121, 172, 225, 264, 312, 394, 409, 454, 535, 595, 615, 649, 723, 744, 777, 791, 795, 828, 830, 869, 874, 889, 915, 931, 964, 967, 1050, 1054, 1063, 1074, 1126, 1133, 1157, 1180, 1206, 1213, 1234, 1295, 1303, 1341, 1384, 1408, 1473, 1476, 1511, 1541, 1575, 1631, 1674, 3145, 3148, 3171, 3178, 3198, 3200, 3231, 3245, 3259, 3286
Zero-point energy: 472 kJ/mol
Entropy at 298.15 K (vibrations below 60 cm^-1 counted as 60): 393.9 J/(mol K)
Rotational constants (GHz): 3.016, 0.554, 0.486

O=S(=O)(Nc1ccc2cnc(CO)nc2c1)[C@@H]1CCOC1, C13H15N3O4S

Vibrational wavenumbers, cm⁻¹: 14, 24, 51, 62, 72, 95, 105, 126, 162, 176, 234, 256, 266, 278, 282, 300, 336, 375, 390, 395, 444, 461, 477, 519, 530, 542, 565, 607, 617, 641, 653, 657, 689, 736, 760, 793, 805, 818, 844, 882, 888, 907, 949, 950, 968, 970, 974, 997, 1008, 1031, 1043, 1076, 1094, 1117, 1137, 1163, 1177, 1196, 1213, 1228, 1246, 1257, 1262, 1267, 1277, 1298, 1309, 1312, 1336, 1342, 1348, 1375, 1385, 1404, 1413, 1431, 1449, 1483, 1496, 1499, 1511, 1514, 1527, 1541, 1616, 1637, 1671, 3009, 3026, 3029, 3058, 3083, 3102, 3125, 3135, 3146, 3152, 3186, 3187, 3233, 3575, 3733
Zero-point energy: 742 kJ/mol
Entropy at 298.15 K (vibrations below 60 cm^-1 counted as 60): 580.9 J/(mol K)
Rotational constants (GHz): 0.571, 0.141, 0.127

N#Cc1ccc([C@@H](Br)CCS)cc1, C10H10BrNS

Vibrational wavenumbers, cm⁻¹: 30, 38, 56, 81, 132, 135, 166, 201, 263, 271, 292, 353, 406, 416, 473, 509, 547, 562, 607, 662, 693, 726, 750, 760, 848, 853, 862, 913, 972, 981, 991, 1040, 1051, 1105, 1130, 1168, 1200, 1220, 1224, 1233, 1264, 1305, 1326, 1338, 1354, 1398, 1447, 1467, 1471, 1547, 1613, 1660, 2282, 2698, 3030, 3076, 3084, 3122, 3138, 3186, 3191, 3211, 3212
Zero-point energy: 457 kJ/mol
Entropy at 298.15 K (vibrations below 60 cm^-1 counted as 60): 488.9 J/(mol K)
Rotational constants (GHz): 1.057, 0.240, 0.214